Reaction enthalpies from bond strengths, calculated (gas phase, 298.15 K, bond dissociation enthalpies in kJ/mol, from a machine-learned potential, ±1.9 kJ/mol)

CC(Br)CCCN + Br → NCCCBr + CCBr: ΔH 26.2 kJ/mol
  broken: C-C in CC(Br)CCCN 375.4, Br-H in Br 364.7
  formed: C-Br in NCCCBr 301.2, C-H in CCBr 412.7